Effects of one substituent, computed (isolated molecules)

Length of the C-C bond

| substituent | molecule | length of the C-C bond (Å) |
| --- | --- | --- |
| nitro | CS(=O)(=O)c1cccc(C(=O)OC[N+](=O)[O-])c1 | 1.480 |
| methylsulfonyl | CS(=O)(=O)COC(=O)c1cccc(S(C)(=O)=O)c1 | 1.483 |
| cyano | CS(=O)(=O)c1cccc(C(=O)OCC#N)c1 | 1.484 |
| bromo | CS(=O)(=O)c1cccc(C(=O)OCBr)c1 | 1.484 |
| chloro | CS(=O)(=O)c1cccc(C(=O)OCCl)c1 | 1.485 |
| acetyl | CC(=O)COC(=O)c1cccc(S(C)(=O)=O)c1 | 1.485 |
| methoxycarbonyl | COC(=O)COC(=O)c1cccc(S(C)(=O)=O)c1 | 1.485 |
| formyl | CS(=O)(=O)c1cccc(C(=O)OCC=O)c1 | 1.485 |
| hydroxy | CS(=O)(=O)c1cccc(C(=O)OCO)c1 | 1.486 |
| acetoxy | CC(=O)OCOC(=O)c1cccc(S(C)(=O)=O)c1 | 1.486 |
| carbamoyl | CS(=O)(=O)c1cccc(C(=O)OCC(N)=O)c1 | 1.488 |
| methylthio | CSCOC(=O)c1cccc(S(C)(=O)=O)c1 | 1.489 |
| methoxy | COCOC(=O)c1cccc(S(C)(=O)=O)c1 | 1.489 |
| vinyl | C=CCOC(=O)c1cccc(S(C)(=O)=O)c1 | 1.489 |
| aminomethyl | CS(=O)(=O)c1cccc(C(=O)OCCN)c1 | 1.490 |
| ethyl | CCCOC(=O)c1cccc(S(C)(=O)=O)c1 | 1.490 |
| isopropyl | CC(C)COC(=O)c1cccc(S(C)(=O)=O)c1 | 1.490 |
| cyclopropyl | CS(=O)(=O)c1cccc(C(=O)OCC2CC2)c1 | 1.490 |
| amino | CS(=O)(=O)c1cccc(C(=O)OCN)c1 | 1.491 |
| dimethylamino | CN(C)COC(=O)c1cccc(S(C)(=O)=O)c1 | 1.492 |

| substituent | molecule | length of the C-C bond (Å) |
| --- | --- | --- |
| fluoro | N#CCCF | 1.519 |
| phenoxy | N#CCCOc1ccccc1 | 1.520 |
| azido | N#CCCN=[N+]=[N-] | 1.522 |
| formyl | N#CCCC=O | 1.524 |
| sulfooxy | N#CCCOS(=O)(=O)O | 1.524 |
| H | CCC#N | 1.527 |
| mercapto | N#CCCS | 1.528 |
| difluoromethyl | N#CCCC(F)F | 1.529 |
| cyanomethyl | N#CCCCC#N | 1.530 |
| methyl | CCCC#N | 1.531 |
| dimethylphosphoryl | CP(C)(=O)CCC#N | 1.533 |
| cyano | N#CCCC#N | 1.535 |
| ethynyl | C#CCCC#N | 1.535 |
| 2-furyl | N#CCCc1ccco1 | 1.535 |
| propynyl | CC#CCCC#N | 1.535 |
| 4-methylphenyl | Cc1ccc(CCC#N)cc1 | 1.536 |
| trimethylsilyl | C[Si](C)(C)CCC#N | 1.536 |
| dihydroxyboryl | N#CCCB(O)O | 1.537 |
| 4-fluorophenyl | N#CCCc1ccc(F)cc1 | 1.537 |

Length of the C=O bond

| substituent | molecule | length of the C=O bond (Å) |
| --- | --- | --- |
| dihydroxyboryl | O=C(OCCCO)OCB(O)O | 1.197 |
| trifluoromethoxy | O=C(OCCCO)OCOC(F)(F)F | 1.197 |
| fluoro | O=C(OCF)OCCCO | 1.205 |
| H | COC(=O)OCCCO | 1.210 |
| silyl | O=C(OC[SiH3])OCCCO | 1.210 |
| 4-chlorophenyl | O=C(OCCCO)OCc1ccc(Cl)cc1 | 1.210 |
| cyanomethyl | N#CCCOC(=O)OCCCO | 1.211 |